Binding of pairs of molecules (computed, gas phase, best geometry found, against the relaxed molecules far apart, machine-learned potential, ±0.4 kJ/mol):

| pair | interaction energy (kJ/mol) |
| --- | --- |
| FC(Cl)Cl with methane, C | -6 |
| NCC1=CC1 with methane, C | -7 |
| NNCC(=O)O with fluoromethane, CF | -7 |
| 2-pyridone, O=c1cccc[nH]1 with neopentane, CC(C)(C)C | -14 |
| CCC[C@@H]1CO1 with fluorobenzene, Fc1ccccc1 | -15 |
| benzene, c1ccccc1 with toluene, Cc1ccccc1 | -17 |
| acetic acid, CC(=O)O with carbon dioxide, O=C=O | -19 |
| pyridine, c1ccncc1 with sulfur dioxide, O=S=O | -33 |
| methanol, CO with dimethylamine, CNC | -33 |
| guanidinium, NC(N)=[NH2+] with fluoroform, FC(F)F | -34 |
| bromide, [Br-] with methanol, CO | -59 |
| fluoride, [F-] with trimethylamine, CN(C)C | -61 |